# Proton affinities, calculated (gas phase, 298.15 K, ±2 kJ/mol)

## CC(=O)OC1CC(N)CO1

ion formed	atom	proton affinity (kJ/mol)
CC(=O)OC1CC([NH3+])CO1	N	950.3
CC(=O)OC1CC(N)C[OH+]1	O	845.9

## CC(C)(C)CC(O)CBr

ion formed	atom	proton affinity (kJ/mol)
CC(C)(C)CC([OH2+])CBr	O	811.8